# Binding of pairs of molecules (calculated, isolated molecules, best geometry found, against the relaxed molecules far apart, ±0.1 kcal/mol)

pair,energy gained on contact (kcal/mol)
CSSC (dimethyl disulfide) with S=C=S (carbon disulfide),2.9

13
CSSC and S=C=S, energy gained on contact 2.9 kcal/mol
C 0.13 1.62 -1.49
S -1.29 0.55 -1.84
S -0.81 -1.15 -0.82
C -1.37 -0.77 0.85
H -0.04 2.54 -2.06
H 0.18 1.86 -0.43
H 1.05 1.15 -1.82
H -1.22 -1.68 1.44
H -0.79 0.04 1.28
H -2.43 -0.52 0.84
S 1.93 -2.75 1.41
C 2.19 -1.22 1.35
S 2.46 0.31 1.28